**Reaction enthalpies from bond strengths (computed, isolated molecules, 298.15 K, bond dissociation enthalpies in kJ/mol, from a machine-learned potential, ±2 kJ/mol)**

COC=CSC + CCl → CCOC=CSC + Cl
Broken: C-H in COC=CSC 405.5, C-Cl in CCl 349.7
Formed: C-C in CCOC=CSC 376.0, H-Cl in Cl 431.1
ΔH = 755.2 - 807.1 = -51.9 kJ/mol

Nc1ccc(F)o1 + ClCl → Nc1cc(Cl)c(F)o1 + Cl
Broken: C-H in Nc1ccc(F)o1 508.6, Cl-Cl in ClCl 242.0
Formed: C-Cl in Nc1cc(Cl)c(F)o1 422.2, H-Cl in Cl 431.1
ΔH = 750.6 - 853.3 = -102.7 kJ/mol

CCN1CCOC(N)C1 + F → NF + CCN1CCOCC1
Broken: N-C in CCN1CCOC(N)C1 380.7, F-H in F 570.3
Formed: N-F in NF 291.8, C-H in CCN1CCOCC1 405.6
ΔH = 951.0 - 697.4 = 253.6 kJ/mol